# Calculated vibrations of CC(=O)O[C@H](CP(C)C)B(O)O, C6H14BO4P (isolated molecules, harmonic)

Harmonic vibrations (cm^-1): 39, 50, 56, 78, 82, 85, 130, 164, 174, 197, 205, 238, 282, 294, 306, 331, 374, 486, 514, 607, 614, 639, 650, 694, 705, 737, 757, 766, 828, 859, 891, 931, 954, 969, 999, 1048, 1053, 1071, 1080, 1101, 1133, 1233, 1263, 1295, 1321, 1337, 1376, 1405, 1412, 1460, 1465, 1469, 1476, 1477, 1479, 1481, 1489, 1795, 3027, 3029, 3032, 3042, 3065, 3086, 3118, 3121, 3132, 3132, 3142, 3181, 3717, 3860
Zero-point energy: 131.7 kcal/mol
Entropy at 298.15 K (vibrations below 60 cm^-1 counted as 60): 522.4 J/(mol K)
Rotational constants (GHz): 0.928, 0.563, 0.397